Computed geometry of CN[C@H]1CN(C(F)(F)F)CC[C@H](N(C)C)O1, C9H18F3N3O (isolated molecules, Å, at the energy minimum)

Rotational constants (GHz): 0.898, 0.313, 0.261

34
CN[C@H]1CN(C(F)(F)F)CC[C@H](N(C)C)O1 C9H18F3N3O
C 1.109 1.236 1.253
H -2.528 -2.148 0.053
C 2.323 -0.177 -0.359
H -2.884 1.502 0.574
C -2.603 0.946 1.468
H -3.230 1.296 2.285
C -1.957 -2.586 -0.774
H -2.659 -2.943 -1.527
N 2.102 1.168 0.183
F 4.005 1.233 1.497
F 3.059 3.074 0.918
H 2.462 -0.903 0.451
H -2.804 -0.114 1.296
H 0.443 -2.253 -0.157
H 1.537 -1.309 -2.008
N -1.043 -1.639 -1.390
H -2.474 -0.904 -2.699
C -1.782 -0.521 -1.951
H -1.399 -3.440 -0.393
H 0.829 0.280 -1.805
C 0.051 -1.301 -0.519
H -0.971 0.815 2.677
H 3.240 -0.146 -0.940
F 4.110 1.892 -0.545
N -1.212 1.232 1.786
C 3.292 1.829 0.508
H 1.399 0.612 2.109
H -2.367 0.022 -1.199
C -0.274 0.787 0.802
H 1.030 2.269 1.577
C 1.175 -0.599 -1.265
O -0.335 -0.639 0.696
H -0.530 1.252 -0.154
H -1.113 0.178 -2.447